## Conformers (computed, gas phase, atoms numbered as in the SMILES, hydrogens last, from a machine-learned potential, ±0.4 kJ/mol)

### CP(C)[C@@H]1c2nc(CN)sc2CC[C@@H]2[C@@H](Br)CC[C@@]21N

conformer: shape, relative energy (kJ/mol)
- 1: C1-P2-C4-C5 -110°; N6-C7-C8-N9 -48°; C7-C8-N9-H30 52°; C18-C19-N20-H42 176°, 0.00
- 2: C1-P2-C4-C5 -108°; N6-C7-C8-N9 73°; C7-C8-N9-H30 -56°; C18-C19-N20-H42 -67°, 2.04
- 3: C1-P2-C4-C5 -107°; N6-C7-C8-N9 -38°; C7-C8-N9-H30 48°; C18-C19-N20-H42 59°, 4.25
- 4: C1-P2-C4-C5 -151°; N6-C7-C8-N9 16°; C7-C8-N9-H30 -51°; C18-C19-N20-H42 -62°, 11.96
- 5: C1-P2-C4-C5 -148°; N6-C7-C8-N9 68°; C7-C8-N9-H30 -177°; C18-C19-N20-H42 59°, 16.02

### CP(C)[C@@H]1c2nc(CN)sc2CC[C@@H]2[C@@H](Br)CC[C@]21N

- 1: C1-P2-C4-C5 -155°; N6-C7-C8-N9 -156°; C7-C8-N9-H30 74°; C18-C19-N20-H42 -177°, 0.00
- 2: C1-P2-C4-C5 -155°; N6-C7-C8-N9 157°; C7-C8-N9-H30 167°; C18-C19-N20-H42 -177°, 0.69
- 3: C1-P2-C4-C5 -58°; N6-C7-C8-N9 6°; C7-C8-N9-H30 -54°; C18-C19-N20-H42 -177°, 2.17
- 4: C1-P2-C4-C5 -43°; N6-C7-C8-N9 -157°; C7-C8-N9-H30 74°; C18-C19-N20-H42 -179°, 5.67
- 5: C1-P2-C4-C5 60°; N6-C7-C8-N9 -69°; C7-C8-N9-H30 57°; C18-C19-N20-H42 64°, 7.92

### CP(C)[C@@H]1c2nc(CN)sc2CC[C@@H]2[C@H](Br)CC[C@@]21N

- 1: C1-P2-C4-C5 -97°; N6-C7-C8-N9 11°; C7-C8-N9-H30 -56°; C18-C19-N20-H42 176°, 0.00
- 2: C1-P2-C4-C5 6°; N6-C7-C8-N9 -78°; C7-C8-N9-H30 57°; C18-C19-N20-H42 -66°, 0.17
- 3: C1-P2-C4-C5 -148°; N6-C7-C8-N9 67°; C7-C8-N9-H30 -57°; C18-C19-N20-H42 -63°, 3.81
- 4: C1-P2-C4-C5 62°; N6-C7-C8-N9 -59°; C7-C8-N9-H30 -61°; C18-C19-N20-H42 -62°, 5.85
- 5: C1-P2-C4-C5 -149°; N6-C7-C8-N9 42°; C7-C8-N9-H30 -168°; C18-C19-N20-H42 -63°, 6.40